**Deprotonation enthalpies of C=CCC=CC=CN, calculated (gas phase, 298.15 K, ±0.5 kcal/mol)**

| ion formed | atom | deprotonation enthalpy (kcal/mol) |
| --- | --- | --- |
| C=CCC=CC=C[NH-] | N | 360.2 |